# Proton affinities of CC(=O)c1cccc(C=CCC#N)c1 (calculated, isolated molecules, 298.15 K, machine-learned potential, ±2 kJ/mol)

ion formed: atom; proton affinity (kJ/mol)
CC(=[OH+])c1cccc(C=CCC#N)c1: O; 861.7
CC(=O)c1cccc(C=CCC#[NH+])c1: N; 801.0